Computed positions (Å), relaxed molecules. Atoms in the order of the SMILES, hydrogens last

atom  x (Å)   y (Å)   z (Å)
C1    0.179   2.576   1.834
C2    -0.210  1.304   1.875
C3    0.329   0.203   1.015
O4    1.283   0.785   0.097
C5    2.270   -0.019  -0.311
O6    2.413   -1.167  0.020
C7    3.189   0.701   -1.261
Br8   4.231   2.018   -0.292
C9    -0.744  -0.517  0.235
C10   -0.733  -1.907  0.149
C11   -1.700  -2.580  -0.590
C12   -2.665  -1.834  -1.242
F13   -3.602  -2.475  -1.957
C14   -2.703  -0.452  -1.183
C15   -1.733  0.203   -0.434
H16   -0.259  3.301   2.503
H17   0.938   2.912   1.144
H18   -0.971  0.985   2.575
H19   0.861   -0.523  1.630
H20   2.629   1.242   -2.015
H21   3.885   -0.002  -1.699
H22   0.047   -2.464  0.650
H23   -1.709  -3.656  -0.668
H24   -3.478  0.086   -1.708
H25   -1.746  1.283   -0.365

Bonds of each atom but hydrogen, with their lengths:
C1: C2 1.331, H16 1.079, H17 1.079
C2: C1 1.331, C3 1.497, H18 1.082
C3: C2 1.497, O4 1.446, C9 1.509, H19 1.090
O4: C3 1.446, C5 1.337
C5: O4 1.337, O6 1.203, C7 1.505
O6: C5 1.203
C7: C5 1.505, Br8 1.939, H20 1.084, H21 1.082
Br8: C7 1.939
C9: C3 1.509, C10 1.393, C15 1.394
C10: C9 1.393, C11 1.391, H22 1.082
C11: C10 1.391, C12 1.383, H23 1.079
C12: C11 1.383, F13 1.342, C14 1.384
F13: C12 1.342
C14: C12 1.384, C15 1.390, H24 1.080
C15: C9 1.394, C14 1.390, H25 1.082

Double bonds: C1=C2, C5=O6
Aromatic bonds: C9:C10, C9:C15, C10:C11, C11:C12, C12:C14, C14:C15

C3 [C@H]: H19, O4, C9 anticlockwise seen from C2

SMILES: C=C[C@H](OC(=O)CBr)c1ccc(F)cc1


atom  x (Å)   y (Å)   z (Å)
C1    2.195   -0.617  1.867
C2    1.539   0.049   0.658
C3    1.409   1.540   0.906
O4    0.423   2.194   0.666
C5    0.204   -0.523  0.307
C6    -0.225  -0.718  -0.939
C7    -1.652  -1.004  -1.274
C8    -2.368  0.312   -1.597
O9    -2.405  1.187   -0.491
H10   1.540   -0.562  2.736
H11   2.392   -1.666  1.658
H12   3.139   -0.136  2.121
H13   2.214   -0.038  -0.202
H14   2.306   2.024   1.333
H15   -0.483  -0.680  1.133
H16   0.452   -0.525  -1.767
H17   -1.734  -1.673  -2.133
H18   -2.153  -1.470  -0.425
H19   -1.890  0.788   -2.459
H20   -3.405  0.111   -1.860
H21   -1.500  1.409   -0.237

Bonds of each atom but hydrogen, with their lengths:
C1: C2 1.528, H10 1.090, H11 1.088, H12 1.090
C2: C1 1.528, C3 1.517, C5 1.494, H13 1.097
C3: C2 1.517, O4 1.207, H14 1.105
O4: C3 1.207
C5: C2 1.494, C6 1.332, H15 1.086
C6: C5 1.332, C7 1.493, H16 1.087
C7: C6 1.493, C8 1.533, H17 1.092, H18 1.090
C8: C7 1.533, O9 1.411, H19 1.095, H20 1.089
O9: C8 1.411, H21 0.966

Double bonds: C3=O4, C5=C6

C2 [C@H]: H13, C3, C5 anticlockwise seen from C1
C5=C6 E: C2 and C7 on opposite sides

SMILES: C[C@H](C=O)/C=C/CCO